Proton affinities, calculated (isolated molecules, 298.15 K, machine-learned potential, ±0.5 kcal/mol)

CS(=O)(=O)c1cccc(NC(=O)CN)c1

ion formed: atom | proton affinity (kcal/mol)
CS(=O)(=O)c1cccc(NC(=O)C[NH3+])c1: N | 217.2
CS(=O)(=O)c1cccc(NC(=[OH+])CN)c1: O | 213.3
CS(=O)(=[OH+])c1cccc(NC(=O)CN)c1: O | 204.3

C[Si](C)(C)C(O)CCO

C[Si](C)(C)C([OH2+])CCO: O | 211.4